**Reaction energies, calculated (isolated molecules, 298.15 K, machine-learned potential, ±0.04 eV)**

{"reaction": "Fc1cccc2cc(Cc3ccccc3)[nH]c12 + chlorine, ClCl ⇌ Fc1cccc2cc(Cc3cccc(Cl)c3)[nH]c12 + hydrogen chloride, Cl", "type": "chlorination of the aromatic ring", "reaction_enthalpy_ev": -1.271}
{"reaction": "Fc1cccc2cc(Cc3ccccc3)[nH]c12 + nitric acid, O[N+](=O)[O-] ⇌ O=[N+]([O-])c1ccccc1Cc1cc2cccc(F)c2[nH]1 + water, O", "type": "nitration of the aromatic ring with nitric acid", "reaction_enthalpy_ev": -1.285}
{"reaction": "Fc1cccc2cc(Cl)[nH]c12 + chlorine, ClCl ⇌ Fc1ccc(Cl)c2cc(Cl)[nH]c12 + hydrogen chloride, Cl", "type": "chlorination of the aromatic ring", "reaction_enthalpy_ev": -1.264}
{"reaction": "Fc1cccc2cc(Cl)[nH]c12 + nitric acid, O[N+](=O)[O-] ⇌ O=[N+]([O-])c1c(Cl)[nH]c2c(F)cccc12 + water, O", "type": "nitration of the aromatic ring with nitric acid", "reaction_enthalpy_ev": -1.152}